Vibrations (calculated, gas phase, harmonic)

**C[C@H]1CCc2onnc2[C@H]1NC(=O)Nc1ccnc2c1C[C@H](Cl)S2, C15H16ClN5O2S**

Harmonic vibrations (cm^-1): 23, 24, 53, 55, 73, 74, 93, 102, 147, 188, 203, 209, 242, 247, 251, 267, 291, 296, 302, 351, 358, 374, 398, 407, 425, 486, 504, 513, 529, 539, 553, 582, 604, 613, 622, 651, 660, 689, 694, 713, 734, 758, 766, 773, 810, 832, 842, 851, 913, 943, 953, 962, 978, 983, 998, 1013, 1026, 1038, 1068, 1095, 1106, 1134, 1175, 1181, 1193, 1194, 1212, 1220, 1227, 1235, 1252, 1260, 1268, 1290, 1304, 1323, 1327, 1345, 1353, 1365, 1385, 1392, 1403, 1420, 1432, 1455, 1458, 1475, 1482, 1497, 1497, 1509, 1511, 1540, 1617, 1633, 1672, 1764, 3013, 3030, 3037, 3044, 3047, 3082, 3092, 3100, 3107, 3131, 3138, 3153, 3187, 3204, 3589, 3598
Zero-point energy: 809.9 kJ/mol
Entropy at 298.15 K (vibrations below 60 cm^-1 counted as 60): 622.7 J/(mol K)
Rotational constants (GHz): 0.296, 0.176, 0.151

**C[C@H]1CCc2onnc2[C@@H]1NC(=O)Nc1ccnc2c1C[C@H](Cl)S2, C15H16ClN5O2S**

Harmonic vibrations (cm^-1): 14, 22, 38, 57, 63, 66, 99, 110, 128, 172, 188, 214, 233, 243, 260, 262, 278, 283, 296, 313, 348, 374, 395, 409, 443, 460, 484, 495, 508, 510, 532, 565, 600, 609, 617, 649, 660, 691, 700, 720, 739, 756, 766, 773, 824, 841, 845, 879, 886, 939, 954, 962, 974, 982, 1005, 1020, 1031, 1054, 1101, 1106, 1126, 1140, 1159, 1185, 1198, 1205, 1219, 1224, 1230, 1238, 1239, 1261, 1263, 1279, 1314, 1323, 1324, 1340, 1348, 1358, 1384, 1399, 1400, 1422, 1424, 1444, 1460, 1484, 1496, 1497, 1502, 1506, 1520, 1545, 1620, 1645, 1674, 1777, 3010, 3034, 3040, 3047, 3048, 3060, 3093, 3102, 3115, 3118, 3130, 3150, 3180, 3197, 3605, 3614
Zero-point energy: 809.0 kJ/mol
Entropy at 298.15 K (vibrations below 60 cm^-1 counted as 60): 632.9 J/(mol K)
Rotational constants (GHz): 0.404, 0.094, 0.085

**C[C@H]1CCc2onnc2[C@@H]1NC(=O)Nc1ccnc2c1C[C@@H](Cl)S2, C15H16ClN5O2S**

Harmonic vibrations (cm^-1): 17, 22, 37, 60, 62, 80, 80, 94, 148, 176, 196, 216, 234, 245, 253, 266, 288, 290, 308, 354, 359, 384, 396, 405, 444, 466, 476, 507, 509, 519, 537, 565, 596, 600, 615, 650, 658, 683, 697, 711, 728, 756, 763, 769, 826, 838, 848, 864, 890, 942, 951, 962, 980, 982, 1002, 1015, 1030, 1040, 1093, 1104, 1124, 1151, 1160, 1182, 1193, 1205, 1219, 1222, 1228, 1239, 1253, 1263, 1265, 1288, 1315, 1319, 1331, 1340, 1346, 1368, 1389, 1394, 1400, 1422, 1428, 1447, 1455, 1471, 1484, 1496, 1501, 1504, 1512, 1558, 1618, 1632, 1673, 1763, 3015, 3031, 3032, 3037, 3045, 3058, 3090, 3101, 3111, 3121, 3136, 3153, 3187, 3205, 3600, 3612
Zero-point energy: 809.2 kJ/mol
Entropy at 298.15 K (vibrations below 60 cm^-1 counted as 60): 627.5 J/(mol K)
Rotational constants (GHz): 0.308, 0.160, 0.146

**O=C(Nc1nccnc1Oc1ccccc1)N[C@H]1CCCOC1, C16H18N4O3**

Harmonic vibrations (cm^-1): 13, 16, 29, 39, 50, 64, 84, 95, 128, 163, 168, 232, 245, 246, 298, 315, 378, 386, 404, 413, 418, 442, 481, 495, 505, 518, 587, 590, 610, 623, 626, 666, 686, 693, 700, 714, 775, 777, 800, 830, 840, 842, 848, 876, 883, 889, 903, 916, 928, 945, 963, 982, 1003, 1018, 1021, 1044, 1047, 1059, 1081, 1093, 1101, 1114, 1146, 1162, 1173, 1183, 1202, 1223, 1231, 1238, 1240, 1278, 1295, 1307, 1321, 1332, 1347, 1353, 1362, 1370, 1376, 1397, 1404, 1420, 1430, 1482, 1485, 1491, 1493, 1498, 1512, 1529, 1534, 1576, 1616, 1642, 1648, 1650, 1765, 2980, 2998, 3032, 3043, 3085, 3090, 3102, 3110, 3111, 3187, 3196, 3200, 3205, 3212, 3216, 3218, 3486, 3628
Zero-point energy: 876.3 kJ/mol
Entropy at 298.15 K (vibrations below 60 cm^-1 counted as 60): 604.1 J/(mol K)
Rotational constants (GHz): 0.681, 0.111, 0.103